## Isomers of C15H16N4O2, computed (gas phase, 298.15 K, machine-learned potential, ±4 kJ/mol)

| isomer | ΔH relative to the lowest isomer listed (kJ/mol) |
| --- | --- |
| COC(=O)[C@H]1CN[C@@H](/C=C\c2cnc3cnncc3c2)C1 | 96.3 |
| O=C(N[C@H]1CC[C@H]2CC[C@H]2O1)c1ncc2cccnc2n1 | 0.0 |
| C#Cn1ccc(/N=N/[C@H](c2ccon2)[C@@H](OC)C2CC2)c1 | 592.1 |